**Computed geometry and vibrations (gas phase, Å, at the energy minimum)**

FC(F)/C=C\C=N\S, C4H5F2NS

13
FC(F)/C=C\C=N\S
H -1.901 0.324 0.555
S 0.108 2.754 -2.218
C -0.883 0.007 0.370
F 1.591 -1.619 2.076
H -0.882 3.615 -2.466
N -0.775 1.829 -1.111
H 1.608 -1.102 0.160
H 0.873 0.590 -0.835
F 0.891 -2.925 0.474
H -1.031 -1.610 1.706
C -0.161 0.830 -0.585
C -0.404 -1.068 1.011
C 0.967 -1.624 0.865

Frequencies (harmonic, cm-1): 28, 98, 118, 149, 259, 270, 324, 361, 452, 530, 539, 646, 795, 805, 950, 996, 1011, 1045, 1091, 1141, 1179, 1256, 1345, 1372, 1409, 1457, 1610, 1699, 2721, 3077, 3131, 3182, 3199
Zero-point energy: 228.7 kJ/mol
Entropy at 298.15 K (vibrations below 60 cm^-1 counted as 60): 390.5 J/(mol K)
Rotational constants (GHz): 4.496, 0.564, 0.550

CS(=O)(=O)[C@H]1C=C1[N+](=O)[O-], C4H5NO4S

15
CS(=O)(=O)[C@H]1C=C1[N+](=O)[O-]
H -2.251 1.212 1.636
C -0.493 -0.247 1.395
O -0.896 -2.070 2.674
S -0.232 0.775 -1.209
O 0.775 -2.106 1.269
H 1.076 -0.282 -2.798
O -1.423 0.014 -1.452
H 1.118 -1.152 -1.231
O -0.089 2.102 -1.730
C 1.159 -0.181 -1.718
H 0.745 1.550 0.868
N -0.183 -1.577 1.817
C -1.328 0.733 1.377
C -0.046 0.874 0.560
H 2.068 0.355 -1.459

Frequencies (harmonic, cm-1): 43, 52, 81, 175, 187, 202, 262, 298, 337, 356, 490, 529, 544, 631, 677, 751, 782, 805, 824, 942, 978, 981, 1000, 1042, 1180, 1242, 1295, 1357, 1369, 1384, 1459, 1464, 1594, 1815, 3060, 3134, 3167, 3176, 3326
Zero-point energy: 257.1 kJ/mol
Entropy at 298.15 K (vibrations below 60 cm^-1 counted as 60): 419.2 J/(mol K)
Rotational constants (GHz): 2.490, 0.774, 0.683

FCc1cc([C@H]2CO2)on1, C6H6FNO2

16
FCc1cc([C@H]2CO2)on1
H 1.919 1.349 -2.883
C 2.121 0.967 -1.885
C -0.700 0.220 0.281
O -1.271 0.838 -0.768
N -0.279 1.159 -1.689
F 2.810 -0.230 -1.994
C -1.643 -1.641 1.742
C 0.640 0.129 0.108
H 1.362 -0.302 0.775
H -2.540 -2.033 2.202
H -1.020 -2.342 1.203
C -1.597 -0.226 1.357
C 0.842 0.741 -1.158
O -0.931 -0.684 2.527
H -2.471 0.392 1.526
H 2.759 1.662 -1.342

Frequencies (harmonic, cm-1): 48, 66, 95, 146, 203, 304, 358, 452, 470, 628, 671, 709, 772, 826, 874, 899, 947, 991, 994, 1038, 1043, 1083, 1098, 1156, 1168, 1177, 1255, 1267, 1278, 1402, 1432, 1485, 1513, 1526, 1544, 1658, 3074, 3119, 3140, 3161, 3222, 3290
Zero-point energy: 308.5 kJ/mol
Entropy at 298.15 K (vibrations below 60 cm^-1 counted as 60): 395.0 J/(mol K)
Rotational constants (GHz): 3.069, 0.745, 0.640